**Computed cleavage of the disulfide with hydrogen with [H][H] by substituent (gas phase, 298.15 K, from a machine-learned potential, ±2 kJ/mol)**

substituent,molecule,product,reaction enthalpy (kJ/mol)
fluoro,NC(=O)CSSCF,FCS + NC(=O)CS,-22.2
methoxymethyl,COCCSSCC(N)=O,COCCS + NC(=O)CS,-20.5
H,CSSCC(N)=O,CS + NC(=O)CS,-19.3
silyl,NC(=O)CSSC[SiH3],NC(=O)CS + [SiH3]CS,-18.8
amino,NCSSCC(N)=O,NC(=O)CS + NCS,-17.1
formyl,NC(=O)CSSCC=O,NC(=O)CS + O=CCS,-12.7